## Bond strengths (calculated, gas phase, 298.15 K, ±0.02 eV)

### CC(=O)Nc1cccc(C(N)=O)c1

| bond | radicals formed | bond dissociation enthalpy (eV) |
| --- | --- | --- |
| C-H | CC(=O)Nc1[c]ccc(C(N)=O)c1 + [H] | 4.908 |
| C-H | CC(=O)Nc1c[c]cc(C(N)=O)c1 + [H] | 4.897 |
| C-H | CC(=O)Nc1cc[c]c(C(N)=O)c1 + [H] | 4.843 |
| N-H | CC(=O)Nc1cccc(C([NH])=O)c1 + [H] | 4.808 |
| C-N | CC([NH])=O + NC(=O)c1c[c]ccc1 | 4.798 |
| C-H | CC(=O)Nc1[c]c(C(N)=O)ccc1 + [H] | 4.780 |
| C-C | CC(=O)Nc1c[c]ccc1 + N[C]=O | 4.390 |
| C-N | CC(=O)Nc1cccc([C]=O)c1 + [NH2] | 4.279 |
| C-H | [CH2]C(=O)Nc1cccc(C(N)=O)c1 + [H] | 4.246 |
| N-H | CC(=O)[N]c1cccc(C(N)=O)c1 + [H] | 4.199 |
| C-C | [CH3] + NC(=O)c1cccc(N[C]=O)c1 | 3.832 |
| C-N | C[C]=O + [NH]c1cccc(C(N)=O)c1 | 3.636 |

### C=CC(SC#N)C1CCC1

| bond | radicals formed | bond dissociation enthalpy (eV) |
| --- | --- | --- |
| C-H | [CH]=CC(SC#N)C1CCC1 + [H] | 4.830 |
| C-H | C=[C]C(SC#N)C1CCC1 + [H] | 4.722 |
| C-S | C=CC([S])C1CCC1 + [C]#N | 4.468 |
| C-H | C=CC(SC#N)C1[CH]CC1 + [H] | 4.365 |
| C-H | C=CC(SC#N)C1C[CH]C1 + [H] | 4.346 |
| C-H | C=CC(SC#N)[C]1CCC1 + [H] | 4.211 |
| C-C | [CH]=C + N#CS[CH]C1CCC1 | 4.191 |
| C-H | C=C[C](SC#N)C1CCC1 + [H] | 3.619 |
| C-C | C=C[CH]SC#N + [CH]1CCC1 | 3.340 |
| C-S | C=C[CH]C1CCC1 + N#C[S] | 2.532 |

### O=S(=O)(NCF)c1cccc(-c2ccccc2)c1

| bond | radicals formed | bond dissociation enthalpy (eV) |
| --- | --- | --- |
| C-C | O=S(=O)(NCF)c1c[c]ccc1 + [c]1ccccc1 | 5.160 |
| C-H | O=S(=O)(NCF)c1[c]ccc(-c2ccccc2)c1 + [H] | 4.985 |
| C-H | O=S(=O)(NCF)c1[c]c(-c2ccccc2)ccc1 + [H] | 4.957 |
| C-H | O=S(=O)(NCF)c1c[c]cc(-c2ccccc2)c1 + [H] | 4.906 |
| C-H | O=S(=O)(NCF)c1cccc(-c2cc[c]cc2)c1 + [H] | 4.903 |
| C-H | O=S(=O)(NCF)c1cc[c]c(-c2ccccc2)c1 + [H] | 4.899 |
| C-H | O=S(=O)(NCF)c1cccc(-c2c[c]ccc2)c1 + [H] | 4.892 |
| C-H | O=S(=O)(NCF)c1cccc(-c2[c]cccc2)c1 + [H] | 4.890 |
| C-F | [CH2]NS(=O)(=O)c1cccc(-c2ccccc2)c1 + [F] | 4.853 |
| N-H | O=S(=O)([N]CF)c1cccc(-c2ccccc2)c1 + [H] | 4.567 |
| C-H | O=S(=O)(N[CH]F)c1cccc(-c2ccccc2)c1 + [H] | 4.339 |
| C-N | [NH]S(=O)(=O)c1cccc(-c2ccccc2)c1 + [CH2]F | 4.138 |
| C-S | O=[S](=O)NCF + [c]1cccc(-c2ccccc2)c1 | 3.743 |
| N-S | O=[S](=O)c1cccc(-c2ccccc2)c1 + [NH]CF | 3.212 |